Conformers, computed (isolated molecules, atoms numbered as in the SMILES, hydrogens last, machine-learned potential, ±0.4 kJ/mol)

CCO[C@@H]1CCCC[C@@H](C#C[C@H]2CCNC2)O1

conformer  shape                                energy above the lowest (kJ/mol)
1          C1-C2-O3-C4 179°; C2-O3-C4-C5 -172°  0.0
2          C1-C2-O3-C4 177°; C2-O3-C4-C5 -172°  0.6
3          C1-C2-O3-C4 175°; C2-O3-C4-C5 -172°  13.3
4          C1-C2-O3-C4 177°; C2-O3-C4-C5 -173°  16.3
5          C1-C2-O3-C4 177°; C2-O3-C4-C5 -172°  18.0

CCO[C@@H]1CCCC[C@H](C#C[C@H]2CCNC2)O1

conformer  shape                                energy above the lowest (kJ/mol)
1          C1-C2-O3-C4 177°; C2-O3-C4-C5 -177°  0.0
2          C1-C2-O3-C4 179°; C2-O3-C4-C5 -173°  1.6
3          C1-C2-O3-C4 177°; C2-O3-C4-C5 -173°  1.6
4          C1-C2-O3-C4 85°; C2-O3-C4-C5 -170°   6.1
5          C1-C2-O3-C4 176°; C2-O3-C4-C5 -176°  9.3

CC(C)(C)CC(O)(O)c1ccc(Cl)cc1

conformer  shape                                                                                          energy above the lowest (kJ/mol)
1          C1-C2-C5-C6 -72°; C2-C5-C6-O7 176°; C5-C6-O7-H27 -179°; C5-C6-O8-H28 -53°; C5-C6-C9-C10 67°    0.0
2          C1-C2-C5-C6 -45°; C2-C5-C6-O7 -48°; C5-C6-O7-H27 -177°; C5-C6-O8-H28 -56°; C5-C6-C9-C10 -99°   1.0
3          C1-C2-C5-C6 -169°; C2-C5-C6-O7 -173°; C5-C6-O7-H27 -52°; C5-C6-O8-H28 170°; C5-C6-C9-C10 107°  2.2
4          C1-C2-C5-C6 -77°; C2-C5-C6-O7 -71°; C5-C6-O7-H27 -176°; C5-C6-O8-H28 -60°; C5-C6-C9-C10 79°    6.4